Isomers of C9H14N2O (calculated, gas phase, 298.15 K, ±0.02 eV):

| isomer | enthalpy above the lowest of these (eV) |
| --- | --- |
| CC(=O)N[C@H]1CCC[C@@H](C#N)C1 | 0.000 |
| CC(=O)N[C@H]1CCCC[C@@H]1C#N | 0.014 |